Electron affinities of radicals, computed (gas phase, 298.15 K, machine-learned potential, ±0.02 eV):

| radical | anion | electron affinity (eV) |
| --- | --- | --- |
| [O]C1CCC(C(F)F)N1 | [O-]C1CCC(C(F)F)N1 | 2.488 |
| OC1CCC(C(F)F)[N]1 | OC1CCC(C(F)F)[N-]1 | 1.827 |